Isomers (computed, gas phase, 298.15 K):

**C8H15NO2 (±0.02 eV)**

isomer	enthalpy above the lowest of these (eV)
NC[C@H](CC1CCC1)C(=O)O	0.140
COC1CCN(C(C)=O)CC1	0.000

**C13H18S (±0.01 eV)**

isomer	enthalpy above the lowest of these (eV)
CS[C@@H]1CC[C@H](c2ccccc2)CC1	0.020
CS[C@@H]1CC[C@@H](c2ccccc2)CC1	0.000

**C16H22O5 (±0.04 eV)**

isomer	enthalpy above the lowest of these (eV)
CO[C@H]1CCC[C@@H]1COc1ccc(CCO)c(C(=O)O)c1	0.000
O[C@H]1[C@@H]2CCCO[C@](O)(OCCc3ccccc3)C[C@]12O	0.745

**C15H27N4OPS (±0.014 eV)**

isomer	enthalpy above the lowest of these (eV)
CP(C)c1csc(OCCCN[C@]23NCCCC[C@H]2CN3)n1	0.000
CP(C)c1csc(OCCCN[C@]23NCCCC[C@@H]2CN3)n1	0.178